Bonds broken and formed (calculated, isolated molecules, 298.15 K, bond dissociation enthalpies in kJ/mol, from a machine-learned potential, ±2 kJ/mol):

CSc1c[nH]c(F)n1 + O (water) → CO (methanol) + Fc1nc(S)c[nH]1
Broken: C-S in CSc1c[nH]c(F)n1 272.2, O-H in O (water) 496.4
Formed: C-O in CO (methanol) 384.1, S-H in Fc1nc(S)c[nH]1 324.7
ΔH = 768.6 - 708.8 = 59.8 kJ/mol

CCCC=NCO + Br (hydrogen bromide) → OCN=CCCBr + C (methane)
Broken: C-C in CCCC=NCO 375.3, Br-H in Br (hydrogen bromide) 364.7
Formed: C-Br in OCN=CCCBr 297.8, C-H in C (methane) 438.0
ΔH = 740.0 - 735.8 = 4.2 kJ/mol

CCCC(=O)Nc1cccc(C(C)C)c1 + CCl (chloromethane) → C (methane) + CC(C)c1cccc(NC(=O)CCCCl)c1
Broken: H-C in CCCC(=O)Nc1cccc(C(C)C)c1 425.3, C-Cl in CCl (chloromethane) 349.7
Formed: H-C in C (methane) 438.0, C-Cl in CC(C)c1cccc(NC(=O)CCCCl)c1 361.2
ΔH = 775.0 - 799.2 = -24.2 kJ/mol

CC(=O)Nc1csc(N(C)C)n1 + S (hydrogen sulfide) → CN(C)c1nc(S)cs1 + CC(N)=O (acetamide)
Broken: C-N in CC(=O)Nc1csc(N(C)C)n1 480.6, S-H in S (hydrogen sulfide) 380.5
Formed: C-S in CN(C)c1nc(S)cs1 373.5, N-H in CC(N)=O (acetamide) 466.9
ΔH = 861.1 - 840.4 = 20.7 kJ/mol

N#CCN=CC[N+](=O)[O-] + OO (hydrogen peroxide) → N#CO + O=[N+]([O-])CC=NCO
Broken: C-C in N#CCN=CC[N+](=O)[O-] 434.1, O-O in OO (hydrogen peroxide) 209.5
Formed: C-O in N#CO 491.9, C-O in O=[N+]([O-])CC=NCO 357.4
ΔH = 643.6 - 849.3 = -205.7 kJ/mol